# Calculated conformers (isolated molecules, atoms numbered as in the SMILES, hydrogens last, from a machine-learned potential, ±0.1 kcal/mol)

## CSC1=CC1

{"conformer": "1", "shape": "C1-S2-C3-C4 0°", "energy_above_the_lowest_kcal_per_mol": 0.00}
{"conformer": "2", "shape": "C1-S2-C3-C4 -180°", "energy_above_the_lowest_kcal_per_mol": 1.03}

## CSC1=C[C@@H]1C(=O)O

{"conformer": "1", "shape": "C1-S2-C3-C4 2°; C4-C5-C6-O7 -25°; C5-C6-O8-H14 180°", "energy_above_the_lowest_kcal_per_mol": 0.00}
{"conformer": "2", "shape": "C1-S2-C3-C4 1°; C4-C5-C6-O7 152°; C5-C6-O8-H14 -179°", "energy_above_the_lowest_kcal_per_mol": 0.28}
{"conformer": "3", "shape": "C1-S2-C3-C4 167°; C4-C5-C6-O7 148°; C5-C6-O8-H14 179°", "energy_above_the_lowest_kcal_per_mol": 0.52}
{"conformer": "4", "shape": "C1-S2-C3-C4 0°; C4-C5-C6-O7 154°; C5-C6-O8-H14 1°", "energy_above_the_lowest_kcal_per_mol": 2.90}

## CSC1=C[C@@H]1C(F)(F)F

{"conformer": "1", "shape": "C1-S2-C3-C4 2°; C4-C5-C6-F7 -151°", "energy_above_the_lowest_kcal_per_mol": 0.00}
{"conformer": "2", "shape": "C1-S2-C3-C4 175°; C4-C5-C6-F7 92°", "energy_above_the_lowest_kcal_per_mol": 0.17}

## CSC1=C[C@@H]1CCl

{"conformer": "1", "shape": "C1-S2-C3-C4 179°; C4-C5-C6-Cl7 -152°", "energy_above_the_lowest_kcal_per_mol": 0.00}
{"conformer": "2", "shape": "C1-S2-C3-C4 0°; C4-C5-C6-Cl7 -147°", "energy_above_the_lowest_kcal_per_mol": 0.05}
{"conformer": "3", "shape": "C1-S2-C3-C4 1°; C4-C5-C6-Cl7 84°", "energy_above_the_lowest_kcal_per_mol": 0.07}
{"conformer": "4", "shape": "C1-S2-C3-C4 -179°; C4-C5-C6-Cl7 85°", "energy_above_the_lowest_kcal_per_mol": 1.10}
{"conformer": "5", "shape": "C1-S2-C3-C4 168°; C4-C5-C6-Cl7 -39°", "energy_above_the_lowest_kcal_per_mol": 1.37}

## CSC1=C[C@@H]1Cl

{"conformer": "1", "shape": "C1-S2-C3-C4 -180°", "energy_above_the_lowest_kcal_per_mol": 0.00}
{"conformer": "2", "shape": "C1-S2-C3-C4 1°", "energy_above_the_lowest_kcal_per_mol": 0.14}

## CSC1=C[C@@H]1F

{"conformer": "1", "shape": "C1-S2-C3-C4 2°", "energy_above_the_lowest_kcal_per_mol": 0.00}
{"conformer": "2", "shape": "C1-S2-C3-C4 -179°", "energy_above_the_lowest_kcal_per_mol": 0.21}